# Computed electron affinities of radicals (isolated molecules, 298.15 K, from a machine-learned potential, ±1.9 kJ/mol)

radical: anion; electron affinity (kJ/mol)
CN(C)CS[CH]C#N: CN(C)CS[CH-]C#N; 179